## Binding of pairs of molecules, calculated (isolated molecules, best geometry found, against the relaxed molecules far apart, ±0.1 kcal/mol)

pair: binding energy (kcal/mol)
CC(=S)OCCl with dimethylamine (CNC): 0.5
thiophene (c1ccsc1) with chloromethane (CCl): 3.0
O=C1CCN1 with bromomethane (CBr): 5.2